Enthalpies of isomers, computed (isolated molecules, 298.15 K)

C10H15N5O (±0.011 eV):

isomer,ΔH relative to the lowest isomer listed (eV)
c1ncc(CN2CN[C@@H]3COCC[C@@H]32)nn1,0.000
c1ncc(CN2CN[C@@H]3COCC[C@H]32)nn1,0.239

C16H19NO (±0.012 eV):

isomer,ΔH relative to the lowest isomer listed (eV)
C=C[C@@H](OC/C=C/C(C)C)c1ccc(C#N)cc1,0.000
C=C[C@@H](OC/C=C\C(C)C)c1ccc(C#N)cc1,0.058

C14H20ClN3O2 (±0.013 eV):

isomer,ΔH relative to the lowest isomer listed (eV)
CN(C)[C@@H]1CCC[C@]1(Cl)CO[C@@H]1Cc2ccnnc2O1,0.000
CN(C)[C@@H]1CCC[C@]1(Cl)CO[C@H]1Cc2ccnnc2O1,0.100
CN(C)[C@@H]1CCC[C@@]1(Cl)CO[C@H]1Cc2ccnnc2O1,0.112
CN(C)[C@@H]1CCC[C@@]1(Cl)CO[C@@H]1Cc2ccnnc2O1,0.138

C9H22N2OSi (±0.01 eV):

isomer,ΔH relative to the lowest isomer listed (eV)
CO/C(CN(C)C)=N/C[Si](C)(C)C,0.000
CO/C(CN(C)C)=N\C[Si](C)(C)C,0.125

C7H13NOS (±0.009 eV):

isomer,ΔH relative to the lowest isomer listed (eV)
CN(C)C/C=C/C(=O)CS,0.000
CN(C)C/C=C\C(=O)CS,0.059

C8H11F3O2 (±0.01 eV):

isomer,ΔH relative to the lowest isomer listed (eV)
COC(=O)[C@@H]1CC[C@@H](C(F)(F)F)C1,0.000
COC(=O)[C@@H]1CC[C@H](C(F)(F)F)C1,0.042

C14H25N3O4SSi (±0.014 eV):

isomer,ΔH relative to the lowest isomer listed (eV)
C=C(OC[C@@]1(OCC)CCOO[C@@H]([Si](C)(C)C)C1)c1nnsn1,0.000
C=C(OC[C@@]1(OCC)CCOO[C@H]([Si](C)(C)C)C1)c1nnsn1,0.042

C12H9N7 (±0.04 eV):

isomer,ΔH relative to the lowest isomer listed (eV)
CN(c1ccc2nccnc2c1)c1nnc(C#N)[nH]1,0.000
CN(c1nnn[nH]1)c1ccc2cnccc2c1C#N,0.506
C(=C\n1ncnn1)/N=C/c1nncc2ccccc12,1.916